Reaction enthalpies from bond strengths, calculated (isolated molecules, 298.15 K, bond dissociation enthalpies in kJ/mol, machine-learned potential, ±2 kJ/mol)

CC(=O)NCNC(=O)c1cccc(CO)c1 + Br (hydrogen bromide) -> OCBr + CC(=O)NCNC(=O)c1ccccc1: ΔH 22 kJ/mol
  broken: C-C in CC(=O)NCNC(=O)c1cccc(CO)c1 416, Br-H in Br (hydrogen bromide) 365
  formed: C-Br in OCBr 287, C-H in CC(=O)NCNC(=O)c1ccccc1 472

CC(C)C1CCCCO1 + C (methane) -> CC (ethane) + CCC1CCCCO1: ΔH 15 kJ/mol
  broken: C-C in CC(C)C1CCCCO1 372, C-H in C (methane) 438
  formed: C-C in CC (ethane) 377, C-H in CCC1CCCCO1 418